**Proton affinities, computed (isolated molecules, 298.15 K, ±0.5 kcal/mol)**

C=CC1CC(C=O)OC1=O

| ion formed | atom | proton affinity (kcal/mol) |
| --- | --- | --- |
| C=CC1CC(C=O)OC1=[OH+] | O | 198.9 |
| C=CC1CC(C=[OH+])OC1=O | O | 186.5 |
| C=CC1CC(C=O)[OH+]C1=O | O | 184.7 |

C=CC1CC(CC)C(=O)O1

| ion formed | atom | proton affinity (kcal/mol) |
| --- | --- | --- |
| C=CC1CC(CC)C(=[OH+])O1 | O | 205.9 |
| C=CC1CC(CC)C(=O)[OH+]1 | O | 187.9 |

C=CC1CC(CN)OC1=O

| ion formed | atom | proton affinity (kcal/mol) |
| --- | --- | --- |
| C=CC1CC(C[NH3+])OC1=O | N | 215.9 |
| C=CC1CC(CN)OC1=[OH+] | O | 207.0 |

C=CC1CC(CO)OC1=O

| ion formed | atom | proton affinity (kcal/mol) |
| --- | --- | --- |
| C=CC1CC(CO)OC1=[OH+] | O | 206.7 |
| C=CC1CC(CO)[OH+]C1=O | O | 189.0 |
| C=CC1CC(C[OH2+])OC1=O | O | 185.5 |

C=CC1CC(Cc2ccccc2)C(=O)O1

| ion formed | atom | proton affinity (kcal/mol) |
| --- | --- | --- |
| C=CC1CC(Cc2ccccc2)C(=[OH+])O1 | O | 210.4 |
| C=CC1CC(Cc2ccccc2)C(=O)[OH+]1 | O | 191.4 |

C=CC1CC(Cl)C(=O)O1

| ion formed | atom | proton affinity (kcal/mol) |
| --- | --- | --- |
| C=CC1CC(Cl)C(=[OH+])O1 | O | 197.9 |
| C=CC1CC(Cl)C(=O)[OH+]1 | O | 179.3 |